Enthalpies of isomers of C9H9NO, computed (isolated molecules, 298.15 K, machine-learned potential, ±2 kJ/mol):

isomer	enthalpy above the lowest of these (kJ/mol)
C[C@@H](O)c1ccc(C#N)cc1	0
N#C[C@@H](O)Cc1ccccc1	20
N=C(C=O)Cc1ccccc1	39
N=C(CC=O)c1ccccc1	40
CC#CC(=N)Cc1ccco1	231
C#CCCC(=N)c1ccco1	233